# Calculated conformers (isolated molecules, atoms numbered as in the SMILES, hydrogens last, ±0.4 kJ/mol)

## C=C(C)[C@@H](CC(N)=O)OC(C)=O

| conformer | shape | energy above the lowest (kJ/mol) |
| --- | --- | --- |
| 1 | C1-C2-C4-C5 18°; C2-C4-C5-C6 -92°; C4-C5-C6-N7 -71°; C5-C6-N7-H21 176°; C2-C4-O9-C10 157°; hydrogen bond N7-H···O12 2.28 Å | 0.0 |
| 2 | C1-C2-C4-C5 120°; C2-C4-C5-C6 -175°; C4-C5-C6-N7 21°; C5-C6-N7-H21 -177°; C2-C4-O9-C10 120°; hydrogen bond N7-H···O12 2.07 Å | 0.4 |
| 3 | C1-C2-C4-C5 124°; C2-C4-C5-C6 -62°; C4-C5-C6-N7 -77°; C5-C6-N7-H21 -6°; C2-C4-O9-C10 155° | 2.3 |
| 4 | C1-C2-C4-C5 -125°; C2-C4-C5-C6 49°; C4-C5-C6-N7 59°; C5-C6-N7-H21 -21°; C2-C4-O9-C10 150° | 2.5 |
| 5 | C1-C2-C4-C5 9°; C2-C4-C5-C6 56°; C4-C5-C6-N7 47°; C5-C6-N7-H21 -18°; C2-C4-O9-C10 147° | 3.9 |

## CS(=O)(=O)[C@@H]1CN1C#N

| conformer | shape | energy above the lowest (kJ/mol) |
| --- | --- | --- |
| 1 | C1-S2-C5-C6 131° | 0.0 |
| 2 | C1-S2-C5-C6 137° | 5.1 |
| 3 | C1-S2-C5-C6 19° | 20.3 |
| 4 | C1-S2-C5-C6 -95° | 22.4 |

## CCCc1ccc(C(C)(C)[C@@H](S)CCO)c(N(C)CC(C)(C)C)c1

| conformer | shape | energy above the lowest (kJ/mol) |
| --- | --- | --- |
| 1 | C1-C2-C3-C4 180°; C2-C3-C4-C5 95°; C6-C7-C8-C9 165°; C7-C8-C11-S12 170°; C8-C11-S12-H41 -75° | 0.0 |
| 2 | C1-C2-C3-C4 63°; C2-C3-C4-C5 75°; C6-C7-C8-C9 -165°; C7-C8-C11-S12 174°; C8-C11-S12-H41 -83° | 0.1 |
| 3 | C1-C2-C3-C4 -180°; C2-C3-C4-C5 90°; C6-C7-C8-C9 -169°; C7-C8-C11-S12 -80°; C8-C11-S12-H41 -69° | 5.2 |
| 4 | C1-C2-C3-C4 63°; C2-C3-C4-C5 73°; C6-C7-C8-C9 175°; C7-C8-C11-S12 -85°; C8-C11-S12-H41 -73° | 7.2 |
| 5 | C1-C2-C3-C4 64°; C2-C3-C4-C5 79°; C6-C7-C8-C9 -174°; C7-C8-C11-S12 56°; C8-C11-S12-H41 -67° | 7.5 |

## O=C(CF)CC(F)(F)F

| conformer | shape | energy above the lowest (kJ/mol) |
| --- | --- | --- |
| 1 | O1-C2-C3-F4 179°; O1-C2-C5-C6 0°; C2-C5-C6-F7 180° | 0.0 |
| 2 | O1-C2-C3-F4 160°; O1-C2-C5-C6 97°; C2-C5-C6-F7 58° | 0.7 |
| 3 | O1-C2-C3-F4 4°; O1-C2-C5-C6 135°; C2-C5-C6-F7 -171° | 6.8 |
| 4 | O1-C2-C3-F4 0°; O1-C2-C5-C6 0°; C2-C5-C6-F7 180° | 11.2 |
| 5 | O1-C2-C3-F4 -120°; O1-C2-C5-C6 154°; C2-C5-C6-F7 61° | 17.4 |

## COC(=O)[C@@]12C[C@@H](O[C@@H]3CC[C@@H](OC)CN3)CC[C@H]1OCN2

| conformer | shape | energy above the lowest (kJ/mol) |
| --- | --- | --- |
| 1 | C1-O2-C3-O4 4°; O2-C3-C5-C6 63°; C6-C7-O8-C9 173°; C7-O8-C9-C10 180°; C11-C12-O13-C14 -65° | 0.0 |
| 2 | C1-O2-C3-O4 1°; O2-C3-C5-C6 -51°; C6-C7-O8-C9 -111°; C7-O8-C9-C10 -172°; C11-C12-O13-C14 -72° | 7.7 |
| 3 | C1-O2-C3-O4 -3°; O2-C3-C5-C6 140°; C6-C7-O8-C9 -149°; C7-O8-C9-C10 -165°; C11-C12-O13-C14 -167° | 7.7 |
| 4 | C1-O2-C3-O4 1°; O2-C3-C5-C6 -50°; C6-C7-O8-C9 -108°; C7-O8-C9-C10 -171°; C11-C12-O13-C14 -166° | 8.2 |
| 5 | C1-O2-C3-O4 1°; O2-C3-C5-C6 -51°; C6-C7-O8-C9 -72°; C7-O8-C9-C10 -148°; C11-C12-O13-C14 -164° | 12.8 |

## COC(=O)[C@@]12C[C@@H](O[C@H]3CC[C@@H](OC)CN3)CC[C@@H]1OCN2

| conformer | shape | energy above the lowest (kJ/mol) |
| --- | --- | --- |
| 1 | C1-O2-C3-O4 1°; O2-C3-C5-C6 -50°; C6-C7-O8-C9 -81°; C7-O8-C9-C10 166°; C11-C12-O13-C14 -163° | 0.0 |
| 2 | C1-O2-C3-O4 -1°; O2-C3-C5-C6 120°; C6-C7-O8-C9 -128°; C7-O8-C9-C10 -61°; C11-C12-O13-C14 180°; C3 on C5 equatorial; N22 on C5 axial; O8 on C7 equatorial; O20 on C19 equatorial; O8 on C9 equatorial; O13 on C12 axial | 3.0 |
| 3 | C1-O2-C3-O4 -2°; O2-C3-C5-C6 121°; C6-C7-O8-C9 -79°; C7-O8-C9-C10 163°; C11-C12-O13-C14 -67° | 9.5 |
| 4 | C1-O2-C3-O4 1°; O2-C3-C5-C6 -70°; C6-C7-O8-C9 -135°; C7-O8-C9-C10 171°; C11-C12-O13-C14 -65°; hydrogen bond N22-H···O4 2.21 Å | 10.4 |
| 5 | C1-O2-C3-O4 0°; O2-C3-C5-C6 116°; C6-C7-O8-C9 -68°; C7-O8-C9-C10 -41°; C11-C12-O13-C14 -71°; C3 on C5 equatorial; N22 on C5 axial; O8 on C7 equatorial; O20 on C19 equatorial; O8 on C9 equatorial; O13 on C12 axial | 13.7 |